Conformers, computed (gas phase, atoms numbered as in the SMILES, hydrogens last, ±0.4 kJ/mol)

C=C[C@@H]1CN[C@@H]2CNC[C@@H]([C@@](C)(COC)COC(F)(F)F)[C@@H]12

conformer: shape | relative energy (kJ/mol)
- 1: C1-C2-C3-C4 118°; C9-C10-C11-C12 -150°; C10-C11-C13-O14 78°; C11-C13-O14-C15 179°; C10-C11-C16-O17 -178°; N5 on C6 equatorial; C11 on C10 axial; C3 on C22 equatorial | 0.0
- 2: C1-C2-C3-C4 105°; C9-C10-C11-C12 -161°; C10-C11-C13-O14 80°; C11-C13-O14-C15 170°; C10-C11-C16-O17 -176°; N5 on C6 equatorial; C11 on C10 axial; C3 on C22 equatorial | 0.1
- 3: C1-C2-C3-C4 -20°; C9-C10-C11-C12 -40°; C10-C11-C13-O14 -68°; C11-C13-O14-C15 -178°; C10-C11-C16-O17 177°; N5 on C6 equatorial; C11 on C10 axial; C3 on C22 equatorial; hydrogen bond N8-H···O14 2.12 Å | 4.0
- 4: C1-C2-C3-C4 98°; C9-C10-C11-C12 34°; C10-C11-C13-O14 60°; C11-C13-O14-C15 177°; C10-C11-C16-O17 65°; N5 on C6 equatorial; C11 on C10 axial; C3 on C22 equatorial | 9.9
- 5: C1-C2-C3-C4 118°; C9-C10-C11-C12 -158°; C10-C11-C13-O14 -50°; C11-C13-O14-C15 180°; C10-C11-C16-O17 79°; N5 on C6 equatorial; C11 on C10 axial; C3 on C22 equatorial | 11.2

C=C[C@@H]1CN[C@@H]2CNC[C@H]([C@@](C)(COC)COC(F)(F)F)[C@@H]12

- 1: C1-C2-C3-C4 -109°; C9-C10-C11-C12 -74°; C10-C11-C13-O14 169°; C11-C13-O14-C15 -179°; C10-C11-C16-O17 -55°; N5 on C6 equatorial; C11 on C10 equatorial; C3 on C22 equatorial | 0.0
- 2: C1-C2-C3-C4 85°; C9-C10-C11-C12 -71°; C10-C11-C13-O14 51°; C11-C13-O14-C15 176°; C10-C11-C16-O17 -177°; N5 on C6 equatorial; C11 on C10 equatorial; C3 on C22 equatorial | 8.4
- 3: C1-C2-C3-C4 90°; C9-C10-C11-C12 -67°; C10-C11-C13-O14 47°; C11-C13-O14-C15 180°; C10-C11-C16-O17 -51°; N5 on C6 equatorial; C11 on C10 equatorial; C3 on C22 equatorial | 14.0
- 4: C1-C2-C3-C4 85°; C9-C10-C11-C12 52°; C10-C11-C13-O14 -51°; C11-C13-O14-C15 -178°; C10-C11-C16-O17 71°; N5 on C6 equatorial; C11 on C10 equatorial; C3 on C22 equatorial | 15.2
- 5: C1-C2-C3-C4 83°; C9-C10-C11-C12 167°; C10-C11-C13-O14 177°; C11-C13-O14-C15 -176°; C10-C11-C16-O17 -80°; N5 on C6 equatorial; C11 on C10 equatorial; C3 on C22 equatorial | 20.8

C=C[C@@H]1CN[C@@H]2CNC[C@H]([C@@](C)(COC)COC(F)(F)F)[C@H]12

- 1: C1-C2-C3-C4 -117°; C9-C10-C11-C12 -53°; C10-C11-C13-O14 174°; C11-C13-O14-C15 -178°; C10-C11-C16-O17 -56°; N5 on C6 equatorial; C11 on C10 equatorial; C3 on C22 axial | 0.0
- 2: C1-C2-C3-C4 3°; C9-C10-C11-C12 -56°; C10-C11-C13-O14 172°; C11-C13-O14-C15 179°; C10-C11-C16-O17 -56°; N5 on C6 equatorial; C11 on C10 equatorial; C3 on C22 axial | 2.3
- 3: C1-C2-C3-C4 -117°; C9-C10-C11-C12 -60°; C10-C11-C13-O14 56°; C11-C13-O14-C15 177°; C10-C11-C16-O17 80°; N5 on C6 equatorial; C11 on C10 equatorial; C3 on C22 axial | 8.1
- 4: C1-C2-C3-C4 -9°; C9-C10-C11-C12 176°; C10-C11-C13-O14 172°; C11-C13-O14-C15 179°; C10-C11-C16-O17 51°; N5 on C6 equatorial; C11 on C10 equatorial; C3 on C22 axial | 9.8
- 5: C1-C2-C3-C4 -9°; C9-C10-C11-C12 60°; C10-C11-C13-O14 -54°; C11-C13-O14-C15 180°; C10-C11-C16-O17 64°; N5 on C6 equatorial; C11 on C10 equatorial; C3 on C22 axial | 11.3

C[C@@H](C[N+](=O)[O-])N(C)C

- 1: C1-C2-C3-N4 -177°; C2-C3-N4-O5 60°; C1-C2-N7-C8 -49° | 0.0
- 2: C1-C2-C3-N4 -56°; C2-C3-N4-O5 116°; C1-C2-N7-C8 -47° | 2.6
- 3: C1-C2-C3-N4 -66°; C2-C3-N4-O5 110°; C1-C2-N7-C8 -69° | 3.1
- 4: C1-C2-C3-N4 -172°; C2-C3-N4-O5 -115°; C1-C2-N7-C8 -73° | 3.8
- 5: C1-C2-C3-N4 67°; C2-C3-N4-O5 104°; C1-C2-N7-C8 175° | 9.9

C=CNS(=O)(=O)c1nc([C@@H](B(O)O)B(O)OC)c(O)s1

- 1: C1-C2-N3-S4 149°; C2-N3-S4-O5 179°; N3-S4-C7-N8 -70°; N8-C9-C10-B11 -132°; C9-C10-B11-O12 -17°; hydrogen bond O13-H···O16 1.86 Å; hydrogen bond O15-H···N8 1.83 Å; hydrogen bond O19-H···O12 1.76 Å | 0.0
- 2: C1-C2-N3-S4 -135°; C2-N3-S4-O5 -52°; N3-S4-C7-N8 55°; N8-C9-C10-B11 -79°; C9-C10-B11-O12 0°; hydrogen bond O13-H···O16 2.17 Å; hydrogen bond O15-H···N8 2.05 Å | 31.2
- 3: C1-C2-N3-S4 -25°; C2-N3-S4-O5 56°; N3-S4-C7-N8 -53°; N8-C9-C10-B11 -120°; C9-C10-B11-O12 -179°; hydrogen bond O12-H···O16 2.03 Å; hydrogen bond O15-H···N8 1.89 Å; hydrogen bond O19-H···O13 2.27 Å | 32.7
- 4: C1-C2-N3-S4 157°; C2-N3-S4-O5 43°; N3-S4-C7-N8 70°; N8-C9-C10-B11 114°; C9-C10-B11-O12 43°; hydrogen bond O19-H···O16 1.75 Å | 41.8
- 5: C1-C2-N3-S4 -169°; C2-N3-S4-O5 -29°; N3-S4-C7-N8 175°; N8-C9-C10-B11 144°; C9-C10-B11-O12 153°; hydrogen bond O19-H···O13 2.08 Å | 77.5

C#CC[C@@H](O)/C=C/NC(C)=O

- 1: C2-C3-C4-O5 175°; C3-C4-O5-H16 173°; C3-C4-C6-C7 123°; C6-C7-N8-C9 -179°; C7-N8-C9-C10 -180° | 0.0
- 2: C2-C3-C4-O5 -68°; C3-C4-O5-H16 169°; C3-C4-C6-C7 124°; C6-C7-N8-C9 180°; C7-N8-C9-C10 -177° | 2.4
- 3: C2-C3-C4-O5 -60°; C3-C4-O5-H16 57°; C3-C4-C6-C7 -131°; C6-C7-N8-C9 -178°; C7-N8-C9-C10 -179° | 2.5
- 4: C2-C3-C4-O5 -58°; C3-C4-O5-H16 61°; C3-C4-C6-C7 2°; C6-C7-N8-C9 -178°; C7-N8-C9-C10 -179° | 3.2
- 5: C2-C3-C4-O5 64°; C3-C4-O5-H16 178°; C3-C4-C6-C7 123°; C6-C7-N8-C9 -180°; C7-N8-C9-C10 179° | 5.1